Acidities, computed (gas phase, 298.15 K, ±0.4 kcal/mol)

CSc1cn[nH]n1

ion formed	atom	deprotonation enthalpy (kcal/mol)
CSc1cn[n-]n1	N	341.1

CSc1cnn[nH]1

ion formed	atom	deprotonation enthalpy (kcal/mol)
CSc1cnn[n-]1	N	337.4

CSc1cnncc1O

ion formed	atom	deprotonation enthalpy (kcal/mol)
CSc1cnncc1[O-]	O	327.9